## Bond lengths and angles, computed (isolated molecules, atoms numbered as in the SMILES, hydrogens last)

### COC[Si@](C)(CC(=O)O[C@@H]1CCCO1)c1nnc(F)n1C#N

| bond | length (Å) |
| --- | --- |
| C1-O2 | 1.412 |
| O2-C3 | 1.417 |
| C3-Si4 | 1.871 |
| Si4-C5 | 1.850 |
| Si4-C6 | 1.886 |
| C6-C7 | 1.497 |
| C7=O8 | 1.205 |
| C7-O9 | 1.349 |
| O9-C10 | 1.452 |
| C10-C11 | 1.511 |
| C11-C12 | 1.529 |
| C12-C13 | 1.528 |
| C13-O14 | 1.445 |
| Si4-C15 | 1.886 |
| C15:N16 | 1.305 |
| N16:N17 | 1.398 |
| N17:C18 | 1.282 |
| C18-F19 | 1.300 |
| C18:N20 | 1.371 |
| N20-C21 | 1.343 |
| C21#N22 | 1.158 |
| O14-C10 | 1.386 |
| N20:C15 | 1.400 |

| angle | value (degrees) |
| --- | --- |
| C1-O2-C3 | 111.7 |
| O2-C3-Si4 | 106.9 |
| C3-Si4-C5 | 113.3 |
| C3-Si4-C6 | 109.5 |
| C3-Si4-C15 | 104.7 |
| C5-Si4-C6 | 111.9 |
| C5-Si4-C15 | 111.5 |
| C6-Si4-C15 | 105.4 |
| Si4-C6-C7 | 111.3 |
| C6-C7-O8 | 125.9 |
| C6-C7-O9 | 110.2 |
| O8-C7-O9 | 123.9 |
| C7-O9-C10 | 117.1 |
| O9-C10-C11 | 109.5 |

### COC[Si@](C)(CC(C)(C)C)[C@]12CCO[C@H]1C[C@H](NO)[C@@H]2CCO

| bond | length (Å) |
| --- | --- |
| C1-O2 | 1.410 |
| O2-C3 | 1.418 |
| C3-Si4 | 1.898 |
| Si4-C5 | 1.874 |
| Si4-C6 | 1.895 |
| C6-C7 | 1.543 |
| C7-C8 | 1.527 |
| C7-C9 | 1.530 |
| C7-C10 | 1.527 |
| Si4-C11 | 1.909 |
| C11-C12 | 1.558 |
| C12-C13 | 1.521 |
| C13-O14 | 1.419 |
| O14-C15 | 1.422 |
| C15-C16 | 1.536 |
| C16-C17 | 1.518 |
| C17-N18 | 1.462 |
| N18-O19 | 1.441 |
| C17-C20 | 1.534 |
| C20-C21 | 1.525 |
| C21-C22 | 1.523 |
| C22-O23 | 1.422 |
| C15-C11 | 1.572 |
| C20-C11 | 1.557 |

| angle | value (degrees) |
| --- | --- |
| C1-O2-C3 | 111.6 |
| O2-C3-Si4 | 112.4 |
| C3-Si4-C5 | 105.6 |
| C3-Si4-C6 | 101.1 |
| C3-Si4-C11 | 111.9 |
| C5-Si4-C6 | 114.8 |
| C5-Si4-C11 | 106.7 |
| C6-Si4-C11 | 116.3 |
| Si4-C6-C7 | 124.7 |
| C6-C7-C8 | 111.7 |
| C6-C7-C9 | 107.7 |
| C6-C7-C10 | 111.0 |
| C8-C7-C9 | 108.4 |
| C8-C7-C10 | 109.4 |